**Conformers (computed, gas phase, atoms numbered as in the SMILES, hydrogens last, machine-learned potential, ±0.4 kJ/mol)**

N#CC/N=C\C=C\c1ccc(N)cc1

conformer,shape,ΔE (kJ/mol)
1,C2-C3-N4-C5 -66°; N4-C5-C6-C7 -178°; C6-C7-C8-C9 -172°; C10-C11-N12-H22 158°,0.00
2,C2-C3-N4-C5 -172°; N4-C5-C6-C7 179°; C6-C7-C8-C9 179°; C10-C11-N12-H22 -25°,3.72
3,C2-C3-N4-C5 -97°; N4-C5-C6-C7 42°; C6-C7-C8-C9 4°; C10-C11-N12-H22 -159°,14.01
4,C2-C3-N4-C5 -148°; N4-C5-C6-C7 -40°; C6-C7-C8-C9 176°; C10-C11-N12-H22 158°,19.21
5,C2-C3-N4-C5 -52°; N4-C5-C6-C7 -60°; C6-C7-C8-C9 160°; C10-C11-N12-H22 -157°,25.07

N#CC/N=C/C=C/c1cccs1

conformer,shape,ΔE (kJ/mol)
1,C2-C3-N4-C5 -121°; N4-C5-C6-C7 180°; C6-C7-C8-C9 -180°,0.00
2,C2-C3-N4-C5 -121°; N4-C5-C6-C7 179°; C6-C7-C8-C9 1°,3.92
3,C2-C3-N4-C5 -180°; N4-C5-C6-C7 180°; C6-C7-C8-C9 178°,6.78
4,C2-C3-N4-C5 -120°; N4-C5-C6-C7 -1°; C6-C7-C8-C9 179°,8.82
5,C2-C3-N4-C5 -180°; N4-C5-C6-C7 180°; C6-C7-C8-C9 0°,10.57

N#CC/N=C/C=C\c1cccs1

conformer,shape,ΔE (kJ/mol)
1,C2-C3-N4-C5 6°; N4-C5-C6-C7 173°; C6-C7-C8-C9 -30°,0.00
2,C2-C3-N4-C5 118°; N4-C5-C6-C7 172°; C6-C7-C8-C9 -37°,8.37
3,C2-C3-N4-C5 -120°; N4-C5-C6-C7 173°; C6-C7-C8-C9 -36°,9.03

N#CC/N=C\C=C/c1cccs1

conformer,shape,ΔE (kJ/mol)
1,C2-C3-N4-C5 77°; N4-C5-C6-C7 163°; C6-C7-C8-C9 -29°,0.00
2,C2-C3-N4-C5 -63°; N4-C5-C6-C7 167°; C6-C7-C8-C9 -31°,0.43
3,C2-C3-N4-C5 169°; N4-C5-C6-C7 -163°; C6-C7-C8-C9 29°,2.92